Bonds broken and formed (computed, gas phase, 298.15 K, bond dissociation enthalpies in kJ/mol, ±2 kJ/mol):

CSC1CCCC(Br)N1 + CCl → CSC + ClC1CCCC(Br)N1
Broken: S-C in CSC1CCCC(Br)N1 272.7, C-Cl in CCl 349.7
Formed: S-C in CSC 304.5, C-Cl in ClC1CCCC(Br)N1 332.9
ΔH = 622.4 - 637.4 = -15.0 kJ/mol